One bond to hydrogen stretched or pressed: calculated positions (bohr) and forces (hartree/bohr, ±0.00018); atoms in the order of the SMILES, hydrogens last

molecule                     bond    relaxed length (bohr)  length (bohr)  force on H, away from its neighbour (hartree/bohr)  energy above the relaxed shape (hartree)
CC[C@H](Br)C[C@@H]1CO1       C1–H11  2.056                  2.263          -0.0516                                             0.0059
OCc1cc(-c2ccc(Cl)cc2)[nH]n1  C4–H18  2.032                  2.437          -0.0847                                             0.0209

CC[C@H](Br)C[C@@H]1CO1

atom x y z Fx Fy Fz
C1 -3.482 2.719 3.608 -0.0423 -0.0071 0.0165
C2 -2.938 0.891 1.462 -0.0022 -0.0004 -0.0005
C3 -0.265 1.020 0.440 0.0004 0.0003 0.0011
Br4 0.376 4.383 -1.007 -0.0001 0.0002 0.0001
C5 0.254 -0.967 -1.563 -0.0005 -0.0004 0.0001
C6 2.981 -1.110 -2.312 0.0008 -0.0001 -0.0003
C7 4.204 -3.538 -2.793 0.0000 0.0008 0.0001
O8 4.612 -2.228 -0.462 -0.0001 0.0001 0.0001
H9 -3.346 4.670 2.975 -0.0017 -0.0002 0.0006
H10 -2.141 2.454 5.150 -0.0016 -0.0004 0.0009
H11 -5.564 2.385 4.430 0.0475 0.0078 -0.0186
H12 -3.211 -1.048 2.124 0.0000 -0.0001 0.0000
H13 -4.264 1.184 -0.094 0.0004 -0.0001 0.0005
H14 1.112 0.869 1.964 -0.0002 0.0000 -0.0004
H15 -0.297 -2.799 -0.782 0.0001 0.0002 0.0000
H16 -0.923 -0.603 -3.218 0.0001 0.0000 -0.0001
H17 3.771 0.561 -3.196 -0.0002 -0.0003 0.0001
H18 5.833 -3.627 -4.025 0.0000 0.0000 -0.0001
H19 3.102 -5.253 -2.630 -0.0002 -0.0004 0.0000

OCc1cc(-c2ccc(Cl)cc2)[nH]n1

atom x y z Fx Fy Fz
O1 6.699 3.107 -5.620 0.0001 -0.0002 -0.0003
C2 4.965 1.084 -5.584 0.0003 0.0000 0.0001
C3 3.266 1.180 -3.324 0.0010 -0.0028 -0.0027
C4 1.605 -0.674 -2.372 -0.0129 -0.0706 -0.0289
C5 0.457 0.444 -0.312 -0.0025 -0.0030 0.0010
C6 -1.443 -0.492 1.463 0.0001 -0.0002 -0.0001
C7 -3.208 1.139 2.554 0.0000 0.0006 0.0000
C8 -5.002 0.243 4.247 0.0000 0.0005 -0.0002
C9 -5.041 -2.312 4.836 -0.0002 -0.0002 0.0004
Cl10 -7.275 -3.442 6.936 0.0001 0.0000 -0.0001
C11 -3.315 -3.974 3.765 0.0002 -0.0004 -0.0003
C12 -1.521 -3.056 2.087 -0.0004 0.0006 0.0005
N13 1.439 2.804 -0.158 -0.0003 -0.0009 -0.0002
N14 3.168 3.279 -1.958 0.0000 -0.0005 -0.0004
H15 6.079 4.358 -4.455 -0.0001 0.0001 0.0002
H16 3.810 1.109 -7.300 0.0000 -0.0001 0.0001
H17 6.027 -0.684 -5.577 -0.0003 0.0003 0.0001
H18 1.175 -2.904 -3.257 0.0148 0.0775 0.0309
H19 -3.226 3.119 2.041 0.0000 -0.0006 0.0002
H20 -6.373 1.502 5.082 0.0000 -0.0001 0.0000
H21 -3.371 -5.954 4.256 0.0000 0.0002 0.0000
H22 -0.146 -4.329 1.280 0.0003 -0.0003 -0.0003
H23 1.164 4.075 1.221 -0.0001 0.0001 0.0002